## Reaction energies (computed, gas phase, 298.15 K, from a machine-learned potential, ±0.03 eV)

reaction	type	reaction enthalpy (eV)
CC(C)CBC(=O)O + ClCl → CC(CCl)CBC(=O)O + Cl	chlorination of a saturated carbon	-1.259
CC(C)CBC(=O)O + CN → CNC(=O)BCC(C)C + O	condensation of the acid with methylamine	-0.222
CC(C)CBC(=O)O + C → CBC(=O)O + CC(C)C	exchange of groups with methane	0.046